## Calculated conformers (isolated molecules, atoms numbered as in the SMILES, hydrogens last, ±0.1 kcal/mol)

### N/C=C\[C@H](O)C1CC1

conformer: shape | ΔE (kcal/mol)
1: H9-N1-C2-C3 26°; C2-C3-C4-O5 -51°; C3-C4-O5-H14 -53°; C3-C4-C6-C7 -88°; hydrogen bond N1-H···O5 2.18 Å | 0.00
2: H9-N1-C2-C3 -155°; C2-C3-C4-O5 34°; C3-C4-O5-H14 61°; C3-C4-C6-C7 38°; hydrogen bond N1-H···O5 2.14 Å | 0.18
3: H9-N1-C2-C3 -155°; C2-C3-C4-O5 35°; C3-C4-O5-H14 -167°; C3-C4-C6-C7 -90°; hydrogen bond N1-H···O5 2.07 Å | 0.27
4: H9-N1-C2-C3 27°; C2-C3-C4-O5 -51°; C3-C4-O5-H14 -60°; C3-C4-C6-C7 38°; hydrogen bond N1-H···O5 2.16 Å | 0.37
5: H9-N1-C2-C3 -157°; C2-C3-C4-O5 45°; C3-C4-O5-H14 52°; C3-C4-C6-C7 -89°; hydrogen bond N1-H···O5 2.17 Å | 0.52

### N/C=C/[C@H](O)CCO

1: H9-N1-C2-C3 -152°; C2-C3-C4-O5 -117°; C3-C4-O5-H14 48°; C3-C4-C6-C7 178°; C4-C6-C7-O8 -75°; hydrogen bond O8-H···O5 1.97 Å | 0.00
2: H9-N1-C2-C3 -18°; C2-C3-C4-O5 -117°; C3-C4-O5-H14 43°; C3-C4-C6-C7 62°; C4-C6-C7-O8 71°; hydrogen bond O8-H···O5 1.97 Å | 0.80
3: H9-N1-C2-C3 19°; C2-C3-C4-O5 123°; C3-C4-O5-H14 -46°; C3-C4-C6-C7 -178°; C4-C6-C7-O8 -70°; hydrogen bond O8-H···O5 1.98 Å | 1.38
4: H9-N1-C2-C3 149°; C2-C3-C4-O5 20°; C3-C4-O5-H14 58°; C3-C4-C6-C7 -177°; C4-C6-C7-O8 -74°; hydrogen bond O8-H···O5 1.99 Å | 1.57
5: H9-N1-C2-C3 -150°; C2-C3-C4-O5 13°; C3-C4-O5-H14 56°; C3-C4-C6-C7 65°; C4-C6-C7-O8 73°; hydrogen bond O8-H···O5 1.99 Å | 1.84

### NC[C@H](O)/C=C/C(N)=O

1: H10-N1-C2-C3 76°; N1-C2-C3-O4 53°; C2-C3-O4-H15 -35°; C2-C3-C5-C6 121°; C5-C6-C7-N8 -175°; hydrogen bond O4-H···N1 2.14 Å | 0.00
2: H10-N1-C2-C3 -164°; N1-C2-C3-O4 52°; C2-C3-O4-H15 -34°; C2-C3-C5-C6 113°; C5-C6-C7-N8 -29°; hydrogen bond O4-H···N1 2.12 Å | 2.04
3: H10-N1-C2-C3 84°; N1-C2-C3-O4 53°; C2-C3-O4-H15 -38°; C2-C3-C5-C6 -117°; C5-C6-C7-N8 174°; hydrogen bond O4-H···N1 2.16 Å | 2.24
4: H10-N1-C2-C3 75°; N1-C2-C3-O4 52°; C2-C3-O4-H15 -35°; C2-C3-C5-C6 121°; C5-C6-C7-N8 22°; hydrogen bond O4-H···N1 2.14 Å | 2.78
5: H10-N1-C2-C3 -81°; N1-C2-C3-O4 -53°; C2-C3-O4-H15 39°; C2-C3-C5-C6 -13°; C5-C6-C7-N8 -19°; hydrogen bond O4-H···N1 2.15 Å | 3.35

### NC[C@H](O)/C=C\C(N)=O

1: H10-N1-C2-C3 -59°; N1-C2-C3-O4 62°; C2-C3-O4-H15 171°; C2-C3-C5-C6 -174°; C5-C6-C7-N8 167°; hydrogen bond O4-H···O9 1.88 Å | 0.00
2: H10-N1-C2-C3 161°; N1-C2-C3-O4 -55°; C2-C3-O4-H15 40°; C2-C3-C5-C6 -86°; C5-C6-C7-N8 -165°; hydrogen bond O4-H···N1 2.17 Å | 0.17
3: H10-N1-C2-C3 56°; N1-C2-C3-O4 -63°; C2-C3-O4-H15 169°; C2-C3-C5-C6 -176°; C5-C6-C7-N8 166°; hydrogen bond O4-H···O9 1.88 Å | 0.71
4: H10-N1-C2-C3 85°; N1-C2-C3-O4 53°; C2-C3-O4-H15 -41°; C2-C3-C5-C6 -164°; C5-C6-C7-N8 -33°; hydrogen bond O4-H···N1 2.15 Å; hydrogen bond N8-H···O4 1.96 Å | 1.68
5: H10-N1-C2-C3 -60°; N1-C2-C3-O4 -175°; C2-C3-O4-H15 169°; C2-C3-C5-C6 -171°; C5-C6-C7-N8 164°; hydrogen bond O4-H···O9 1.93 Å | 2.16